Reaction energies, calculated (isolated molecules, 298.15 K, ±3 kJ/mol):

reaction,type,heat of reaction (kJ/mol),Gibbs energy of reaction (kJ/mol)
FCOCC1CC1 + [H][H] (hydrogen) -> CC(C)COCF,opening of the three-membered ring with hydrogen,-160,-126
FCOCC1CC1 + ClCl (chlorine) -> FCOCC1(Cl)CC1 + Cl (hydrogen chloride),chlorination of a saturated carbon,-121,-116
FCOCC1CC1 + [H][H] (hydrogen) -> CCCCOCF,opening of the three-membered ring with hydrogen,-152,-119
FCOCC1CC1 + C (methane) -> CC1CC1 (methylcyclopropane) + COCF,exchange of groups with methane,23,15
FCOCC1CC1 + ClCl (chlorine) -> FCOCC1CC1Cl + Cl (hydrogen chloride),chlorination of a saturated carbon,-115,-113
ON=Cc1ccnnn1 + O[N+](=O)[O-] (nitric acid) -> O=[N+]([O-])c1cnnnc1C=NO + O (water),nitration of the aromatic ring with nitric acid,-76,-71
ON=Cc1ccnnn1 + O[N+](=O)[O-] (nitric acid) -> O=[N+]([O-])c1cc(C=NO)nnn1 + O (water),nitration of the aromatic ring with nitric acid,-97,-91
ON=Cc1ccnnn1 + ClCl (chlorine) -> ON=Cc1cc(Cl)nnn1 + Cl (hydrogen chloride),chlorination of the aromatic ring,-120,-118
ON=Cc1ccnnn1 + C (methane) -> C=NO + Cc1ccnnn1,exchange of groups with methane,25,15
ON=Cc1ccnnn1 + ClCl (chlorine) -> ON=Cc1nnncc1Cl + Cl (hydrogen chloride),chlorination of the aromatic ring,-102,-100
ON=Cc1ccnnn1 + [H][H] (hydrogen) -> ONCc1ccnnn1,hydrogenation of the C=N bond,-58,-22
OCSc1nnns1 + OO (hydrogen peroxide) -> O=S(CO)c1nnns1 + O (water),oxidation of the sulfur atom with hydrogen peroxide,-177,-173
OCSc1nnns1 -> O=CSc1nnns1 + [H][H] (hydrogen),loss of hydrogen from the alcohol,82,43
OCSc1nnns1 + ClCl (chlorine) -> OC(Cl)Sc1nnns1 + Cl (hydrogen chloride),chlorination of a saturated carbon,-115,-112
Cc1nc(C(N)=O)cs1 + ClCl (chlorine) -> NC(=O)c1csc(CCl)n1 + Cl (hydrogen chloride),chlorination of a saturated carbon,-103,-99
Cc1nc(C(N)=O)cs1 + O (water) -> Cc1nc(C(=O)O)cs1 + N (ammonia),hydrolysis of the C(=O)-N bond,18,19
Cc1nc(C(N)=O)cs1 + O[N+](=O)[O-] (nitric acid) -> Cc1nc(C(N)=O)c([N+](=O)[O-])s1 + O (water),nitration of the aromatic ring with nitric acid,-64,-60
Cc1nc(C(N)=O)cs1 + ClCl (chlorine) -> Cc1nc(C(N)=O)c(Cl)s1 + Cl (hydrogen chloride),chlorination of the aromatic ring,-91,-90
Cc1nc(C(N)=O)cs1 + C (methane) -> Cc1csc(C)n1 + NC=O (formamide),exchange of groups with methane,43,33